Computed vibrations (isolated molecules, harmonic):

NC(=O)C[P@@](CF)[C@@H]1CCC[C@@H](C(F)(F)F)[C@H]1S, C10H16F4NOPS

Harmonic vibrations (cm^-1): 27, 32, 38, 46, 55, 111, 120, 135, 152, 170, 176, 179, 227, 255, 280, 293, 297, 319, 348, 358, 372, 384, 435, 451, 459, 506, 528, 539, 546, 564, 608, 667, 689, 715, 723, 787, 805, 816, 830, 872, 876, 892, 909, 920, 940, 977, 1013, 1019, 1062, 1074, 1082, 1087, 1122, 1135, 1166, 1170, 1199, 1210, 1228, 1236, 1264, 1272, 1283, 1318, 1324, 1332, 1347, 1356, 1375, 1378, 1386, 1396, 1433, 1472, 1474, 1496, 1501, 1510, 1633, 1759, 2703, 2998, 3024, 3039, 3051, 3062, 3071, 3081, 3086, 3095, 3113, 3115, 3127, 3156, 3588, 3723
Zero-point energy: 691.3 kJ/mol
Entropy at 298.15 K (vibrations below 60 cm^-1 counted as 60): 593.7 J/(mol K)
Rotational constants (GHz): 0.570, 0.217, 0.180

NC(=O)C[P@@](CF)[C@@H]1CCC[C@H](C(F)(F)F)[C@@H]1S, C10H16F4NOPS

Harmonic vibrations (cm^-1): 31, 35, 44, 57, 58, 80, 104, 130, 139, 154, 169, 177, 212, 224, 254, 273, 288, 308, 315, 334, 346, 408, 413, 439, 481, 515, 531, 537, 565, 575, 622, 664, 696, 698, 710, 769, 804, 822, 840, 858, 883, 892, 909, 927, 946, 963, 996, 1024, 1063, 1075, 1091, 1109, 1132, 1142, 1171, 1176, 1196, 1208, 1214, 1248, 1267, 1273, 1302, 1309, 1338, 1341, 1348, 1356, 1375, 1384, 1388, 1393, 1426, 1469, 1474, 1489, 1495, 1505, 1633, 1760, 2713, 3026, 3027, 3032, 3039, 3056, 3060, 3067, 3080, 3089, 3093, 3108, 3128, 3136, 3597, 3732
Zero-point energy: 690.0 kJ/mol
Entropy at 298.15 K (vibrations below 60 cm^-1 counted as 60): 604.5 J/(mol K)
Rotational constants (GHz): 0.554, 0.201, 0.175

NC(=O)CS(=O)(=O)Cc1ccccc1, C9H11NO3S

Harmonic vibrations (cm^-1): 29, 38, 70, 83, 94, 184, 223, 248, 275, 332, 346, 384, 410, 440, 469, 488, 525, 542, 595, 598, 627, 674, 709, 724, 780, 821, 837, 862, 887, 901, 927, 943, 993, 1011, 1020, 1051, 1100, 1112, 1147, 1158, 1176, 1184, 1207, 1227, 1260, 1292, 1332, 1365, 1371, 1392, 1436, 1451, 1491, 1536, 1635, 1638, 1654, 1766, 3062, 3078, 3125, 3160, 3180, 3184, 3192, 3202, 3211, 3557, 3703
Zero-point energy: 512.7 kJ/mol
Entropy at 298.15 K (vibrations below 60 cm^-1 counted as 60): 477.7 J/(mol K)
Rotational constants (GHz): 1.041, 0.467, 0.358

NC(=O)CS(=O)(=O)c1nnsn1, C3H4N4O3S2

Harmonic vibrations (cm^-1): 24, 31, 52, 114, 168, 181, 276, 280, 318, 390, 404, 478, 512, 545, 546, 570, 582, 628, 689, 734, 803, 824, 876, 886, 918, 988, 1108, 1160, 1186, 1196, 1255, 1280, 1380, 1415, 1420, 1435, 1644, 1778, 3075, 3165, 3565, 3698
Zero-point energy: 254.7 kJ/mol
Entropy at 298.15 K (vibrations below 60 cm^-1 counted as 60): 445.4 J/(mol K)
Rotational constants (GHz): 1.070, 0.657, 0.526

NC(=O)CS[C@@H]1CC[C@H](COc2cc3ccccc3nn2)C1, C16H19N3O2S

Harmonic vibrations (cm^-1): 8, 22, 28, 44, 71, 75, 93, 100, 144, 165, 187, 193, 210, 240, 278, 296, 314, 349, 370, 391, 418, 426, 436, 464, 473, 497, 509, 537, 543, 548, 585, 631, 667, 679, 696, 756, 763, 785, 788, 794, 801, 817, 866, 872, 880, 893, 904, 918, 931, 941, 960, 984, 985, 997, 1003, 1014, 1023, 1043, 1074, 1105, 1114, 1130, 1135, 1156, 1176, 1191, 1197, 1223, 1226, 1228, 1259, 1268, 1276, 1281, 1290, 1299, 1325, 1345, 1348, 1354, 1362, 1384, 1386, 1404, 1420, 1433, 1452, 1479, 1487, 1492, 1506, 1517, 1524, 1589, 1609, 1632, 1671, 1750, 3037, 3040, 3046, 3063, 3065, 3071, 3072, 3099, 3103, 3119, 3123, 3137, 3183, 3193, 3201, 3203, 3213, 3579, 3725
Zero-point energy: 877.9 kJ/mol
Entropy at 298.15 K (vibrations below 60 cm^-1 counted as 60): 609.3 J/(mol K)
Rotational constants (GHz): 0.472, 0.150, 0.123